Bond lengths and angles, calculated (isolated molecules, atoms numbered as in the SMILES, hydrogens last)

C[Si](C)(C)c1cccc(Cc2nccnc2Cc2cn[nH]n2)c1:

bond	length (Å)
C1-Si2	1.867
Si2-C3	1.868
Si2-C4	1.869
Si2-C5	1.875
C5:C6	1.399
C6:C7	1.392
C7:C8	1.388
C8:C9	1.395
C9-C10	1.517
C10-C11	1.501
C11:N12	1.335
N12:C13	1.333
C13:C14	1.385
C14:N15	1.334
N15:C16	1.334
C16-C17	1.510
C17-C18	1.494
C18:C19	1.403
C19:N20	1.332
N20:N21	1.321
N21:N22	1.322
C9:C23	1.392
C23:C5	1.401
C16:C11	1.408
N22:C18	1.333

angle	value (degrees)
C1-Si2-C3	110.0
C1-Si2-C4	109.7
C1-Si2-C5	108.9
C3-Si2-C4	109.9
C3-Si2-C5	109.2
C4-Si2-C5	109.1
Si2-C5-C6	120.6
Si2-C5-C23	121.6
C6-C5-C23	117.9
C5-C6-C7	120.9
C6-C7-C8	120.0
C7-C8-C9	120.6
C8-C9-C10	118.5
C8-C9-C23	118.6

C[Si](C)(C)c1cccc(Cl)c1OC(F)(F)F:

bond	length (Å)
C1-Si2	1.870
Si2-C3	1.865
Si2-C4	1.863
Si2-C5	1.897
C5:C6	1.403
C6:C7	1.388
C7:C8	1.387
C8:C9	1.388
C9-Cl10	1.723
C9:C11	1.395
C11-O12	1.398
O12-C13	1.349
C13-F14	1.328
C13-F15	1.338
C13-F16	1.319
C11:C5	1.394

angle	value (degrees)
C1-Si2-C3	108.7
C1-Si2-C4	107.9
C1-Si2-C5	105.8
C3-Si2-C4	111.6
C3-Si2-C5	109.3
C4-Si2-C5	113.3
Si2-C5-C6	116.8
Si2-C5-C11	126.6
C6-C5-C11	116.5
C5-C6-C7	122.1
C6-C7-C8	120.0
C7-C8-C9	119.3
C8-C9-Cl10	119.1
C8-C9-C11	119.9

C[Si](C)(C)c1cccc(/N=C\N[C@H](O)c2nnsc2B(O)O)c1:

bond	length (Å)
C1-Si2	1.872
Si2-C3	1.868
Si2-C4	1.868
Si2-C5	1.873
C5:C6	1.402
C6:C7	1.390
C7:C8	1.391
C8:C9	1.394
C9-N10	1.412
N10=C11	1.277
C11-N12	1.372
N12-C13	1.437
C13-O14	1.411
C13-C15	1.505
C15:N16	1.362
N16:N17	1.287
N17:S18	1.677
S18:C19	1.691
C19-B20	1.567
B20-O21	1.356
B20-O22	1.358
C9:C23	1.399
C23:C5	1.397
C19:C15	1.380

angle	value (degrees)
C1-Si2-C3	109.5
C1-Si2-C4	109.2
C1-Si2-C5	109.0
C3-Si2-C4	110.2
C3-Si2-C5	109.5
C4-Si2-C5	109.5
Si2-C5-C6	120.6
Si2-C5-C23	121.4
C6-C5-C23	117.9
C5-C6-C7	120.8
C6-C7-C8	120.4
C7-C8-C9	119.8
C8-C9-N10	120.1
C8-C9-C23	119.3